# Tautomers, calculated (gas phase, 298.15 K, from a machine-learned potential, ±1.6 kJ/mol)

tautomer A	tautomer B	ΔH (A to B) (kJ/mol)	ΔG (A to B) (kJ/mol)
N=c1[nH]ncn1C(=O)O	Nc1nncn1C(=O)O	2	1
CC(O)=C(C)C=C(O)O	CC(=O)C(C)CC(=O)O	-132	-134
CC(=O)C(C)C=C(O)O	CC(=O)C(C)CC(=O)O	-93	-97
C=C(O)C(C)CC(=O)O	CC(=O)C(C)CC(=O)O	-52	-57
CC(O)=C(C)CC(=O)O	CC(=O)C(C)CC(=O)O	-44	-46
CC(C)CC(O)C=O	CC(C)CC(=O)CO	-18	-19
CC(C)C=C(O)CO	CC(C)CC(=O)CO	-51	-50
CC(C)CC(O)=CO	CC(C)CC(=O)CO	-41	-40
CC(O)=CC(C)(C)Cl	CC(=O)CC(C)(C)Cl	-46	-49
C=C(O)CC(C)(C)Cl	CC(=O)CC(C)(C)Cl	-46	-50